Hydrolysis of the C(=O)-N bond with O by substituent, computed (gas phase, 298.15 K, from a machine-learned potential, ±0.9 kcal/mol):

{"substituent": "benzyl", "molecule": "CC(C)(C)CNC(=O)OCCc1ccccc1", "product": "CC(C)(C)CN + O=C(O)OCCc1ccccc1", "reaction_enthalpy_kcal_per_mol": 10.0}
{"substituent": "methylsulfonyl", "molecule": "CC(C)(C)CNC(=O)OCS(C)(=O)=O", "product": "CC(C)(C)CN + CS(=O)(=O)COC(=O)O", "reaction_enthalpy_kcal_per_mol": 12.5}
{"substituent": "H", "molecule": "COC(=O)NCC(C)(C)C", "product": "CC(C)(C)CN + COC(=O)O", "reaction_enthalpy_kcal_per_mol": 9.6}
{"substituent": "nitro", "molecule": "CC(C)(C)CNC(=O)OC[N+](=O)[O-]", "product": "CC(C)(C)CN + O=C(O)OC[N+](=O)[O-]", "reaction_enthalpy_kcal_per_mol": 12.2}
{"substituent": "chloro", "molecule": "CC(C)(C)CNC(=O)OCCl", "product": "CC(C)(C)CN + O=C(O)OCCl", "reaction_enthalpy_kcal_per_mol": 11.5}